## Isomers (calculated, isolated molecules, 298.15 K)

### C6H11NO3S (±0.9 kJ/mol)

isomer: enthalpy above the lowest of these (kJ/mol)
- CO/C(COC(C)=O)=N\CS: 18.7
- CO/C(COC(C)=O)=N/CS: 0.0

### C11H21OP (±2 kJ/mol)

- C=C[C@@H]1C[C@H](P(C)C)CC[C@@H]1OC: 67.8
- CP(C)[C@@]12CCCC[C@@H]1COCC2: 2.9
- CP(C)[C@@]12CCCC[C@@H]1CCOC2: 0.0

### C12H12FN (±1 kJ/mol)

- Fc1ccc(/C=C\C=N/C2CC2)cc1: 26.7
- Fc1ccc(/C=C/C=N\C2CC2)cc1: 14.9
- Fc1ccc(/C=C\C=N\C2CC2)cc1: 12.5
- Fc1ccc(/C=C/C=N/C2CC2)cc1: 0.0